Reaction enthalpies from bond strengths, computed (isolated molecules, 298.15 K, bond dissociation enthalpies in kcal/mol, machine-learned potential, ±0.5 kcal/mol)

CSCC(O)CO + water (O) → OCO + CSCCO: ΔH 10.6 kcal/mol
  broken: C-C in CSCC(O)CO 84.1, O-H in water (O) 118.6
  formed: C-O in OCO 98.7, C-H in CSCCO 93.4